Conformers (computed, gas phase, atoms numbered as in the SMILES, hydrogens last, ±0.004 eV)

**COC(=O)C/C=C/C(=O)CC=O**

{"conformer": "1", "shape": "C1-O2-C3-O4 0°; O2-C3-C5-C6 175°; C3-C5-C6-C7 -126°; C6-C7-C8-O9 174°; C7-C8-C10-C11 82°", "energy_above_the_lowest_ev": 0.000}
{"conformer": "2", "shape": "C1-O2-C3-O4 0°; O2-C3-C5-C6 171°; C3-C5-C6-C7 -131°; C6-C7-C8-O9 179°; C7-C8-C10-C11 -177°", "energy_above_the_lowest_ev": 0.021}
{"conformer": "3", "shape": "C1-O2-C3-O4 -3°; O2-C3-C5-C6 -62°; C3-C5-C6-C7 -120°; C6-C7-C8-O9 -177°; C7-C8-C10-C11 -77°", "energy_above_the_lowest_ev": 0.023}
{"conformer": "4", "shape": "C1-O2-C3-O4 0°; O2-C3-C5-C6 -54°; C3-C5-C6-C7 -119°; C6-C7-C8-O9 173°; C7-C8-C10-C11 82°", "energy_above_the_lowest_ev": 0.026}
{"conformer": "5", "shape": "C1-O2-C3-O4 1°; O2-C3-C5-C6 -170°; C3-C5-C6-C7 132°; C6-C7-C8-O9 180°; C7-C8-C10-C11 -77°", "energy_above_the_lowest_ev": 0.039}

**CN(c1ccccn1)[C@H]1CNC[C@H]1C=O**

{"conformer": "1", "shape": "C1-N2-C3-C4 4°; C1-N2-C9-C10 114°; C12-C13-C14-O15 -23°", "energy_above_the_lowest_ev": 0.000}
{"conformer": "2", "shape": "C1-N2-C3-C4 3°; C1-N2-C9-C10 -17°; C12-C13-C14-O15 -110°", "energy_above_the_lowest_ev": 0.004}
{"conformer": "3", "shape": "C1-N2-C3-C4 -16°; C1-N2-C9-C10 131°; C12-C13-C14-O15 180°", "energy_above_the_lowest_ev": 0.004}
{"conformer": "4", "shape": "C1-N2-C3-C4 6°; C1-N2-C9-C10 98°; C12-C13-C14-O15 -33°", "energy_above_the_lowest_ev": 0.039}
{"conformer": "5", "shape": "C1-N2-C3-C4 3°; C1-N2-C9-C10 -15°; C12-C13-C14-O15 -108°", "energy_above_the_lowest_ev": 0.089}